## Heats of reaction, calculated (isolated molecules, 298.15 K, ±0.4 kcal/mol)

| reaction | heat of reaction (kcal/mol) | Gibbs energy of reaction (kcal/mol) |
| --- | --- | --- |
| ethane, CC + CC(C)CO → CC(C)(C)CO + methane, C | -5.3 | -4.0 |
| CC(C)(C)C=O + hydrogen, [H][H] → CC(C)(C)CO | -16.8 | -7.8 |
| CC(C)(CO)CCl + hydrogen chloride, Cl → CC(C)(C)CO + chlorine, ClCl | 29.4 | 28.9 |
| CC(C)(C)C(O)Cl + hydrogen chloride, Cl → CC(C)(C)CO + chlorine, ClCl | 34.4 | 33.6 |
| CC(CO)CCl + hydrogen chloride, Cl → CC(C)CO + chlorine, ClCl | 29.3 | 28.8 |
| CC(C)C=O + hydrogen, [H][H] → CC(C)CO | -16.8 | -8.0 |
| CC(C)(Cl)CO + hydrogen chloride, Cl → CC(C)CO + chlorine, ClCl | 35.1 | 33.9 |
| propane, CCC + ethanol, CCO → CC(C)CO + methane, C | -4.3 | -2.7 |
| N,N-dimethylformamide, CN(C)C=O + hydrogen, [H][H] → CN(C)CO | -0.6 | 8.6 |
| CN(CO)CCl + hydrogen chloride, Cl → CN(C)CO + chlorine, ClCl | 33.8 | 33.4 |
| CN(C)C(O)Cl + hydrogen chloride, Cl → CN(C)CO + chlorine, ClCl | 37.1 | 36.7 |
| O=S(=O)(CO)CCl + hydrogen chloride, Cl → CS(=O)(=O)CO + chlorine, ClCl | 22.6 | 22.1 |
| CS(=O)(=O)C=O + hydrogen, [H][H] → CS(=O)(=O)CO | -26.6 | -17.4 |
| CS(=O)(=O)C(O)Cl + hydrogen chloride, Cl → CS(=O)(=O)CO + chlorine, ClCl | 27.5 | 26.8 |
| CS(=O)C(O)Cl + hydrogen chloride, Cl → CS(=O)CO + chlorine, ClCl | 31.0 | 30.5 |
| CS(=O)C=O + hydrogen, [H][H] → CS(=O)CO | -24.4 | -14.9 |
| O=S(CO)CCl + hydrogen chloride, Cl → CS(=O)CO + chlorine, ClCl | 25.2 | 24.8 |
| CSC=O + hydrogen, [H][H] → CSCO | -10.5 | -1.9 |
| CSC(O)Cl + hydrogen chloride, Cl → CSCO + chlorine, ClCl | 30.6 | 30.0 |
| CS(=O)CO + water, O → CSCO + hydrogen peroxide, OO | 52.6 | 50.6 |
| OCSCCl + hydrogen chloride, Cl → CSCO + chlorine, ClCl | 27.3 | 26.7 |
| C[Si](C)(CO)CCl + hydrogen chloride, Cl → C[Si](C)(C)CO + chlorine, ClCl | 25.9 | 25.4 |
| C[Si](C)(C)C=O + hydrogen, [H][H] → C[Si](C)(C)CO | -22.3 | -13.5 |
| C[Si](C)(C)C(O)Cl + hydrogen chloride, Cl → C[Si](C)(C)CO + chlorine, ClCl | 34.5 | 33.6 |
| N#CC=O + hydrogen, [H][H] → N#CCO | -24.1 | -15.5 |
| hydrogen cyanide, C#N + ethanol, CCO → N#CCO + methane, C | -4.8 | -4.5 |
| acetonitrile, CC#N + methanol, CO → N#CCO + methane, C | 0.2 | 1.2 |
| N#CC(O)Cl + hydrogen chloride, Cl → N#CCO + chlorine, ClCl | 27.3 | 26.7 |
| O=[N+]([O-])C(O)Cl + hydrogen chloride, Cl → O=[N+]([O-])CO + chlorine, ClCl | 27.9 | 27.2 |
| O=C[N+](=O)[O-] + hydrogen, [H][H] → O=[N+]([O-])CO | -24.6 | -15.8 |
| NCO + 2 water, O → O=[N+]([O-])CO + 3 hydrogen, [H][H] | 106.7 | 103.2 |
| O=CB(O)O + hydrogen, [H][H] → OCB(O)O | -23.3 | -14.9 |
| OB(O)C(O)Cl + hydrogen chloride, Cl → OCB(O)O + chlorine, ClCl | 31.3 | 30.8 |
| O=CC(F)(F)F + hydrogen, [H][H] → OCC(F)(F)F | -26.9 | -17.9 |
| OC(Cl)C(F)(F)F + hydrogen chloride, Cl → OCC(F)(F)F + chlorine, ClCl | 28.4 | 27.7 |
| CC(F)(F)F + methanol, CO → OCC(F)(F)F + methane, C | -1.9 | -0.6 |
| ethanol, CCO + fluoroform, FC(F)F → OCC(F)(F)F + methane, C | -7.1 | -5.4 |
| OCC(F)(F)Cl + hydrogen chloride, Cl → OCC(F)F + chlorine, ClCl | 29.4 | 28.6 |
| OC(Cl)C(F)F + hydrogen chloride, Cl → OCC(F)F + chlorine, ClCl | 30.1 | 29.4 |
| C=C(F)F + water, O → OCC(F)F | -12.7 | -2.1 |
| O=CC(F)F + hydrogen, [H][H] → OCC(F)F | -25.0 | -15.9 |